Distorted molecules: calculated positions (nm), displacements from the relaxed shape (nm), forces (kJ/mol/nm, ±9) and work on the way back, half of force times distance (kJ/mol); atoms in the order of the SMILES, hydrogens last

CN(C)C1CCCCC1

26
positions, displacements, forces, work
C 0.1996 0.0856 0.1168 -0.0019 0.0016 -0.0019 1069 -247 623 1.8
N 0.0803 0.1489 0.0681 -0.0005 0.0028 0.0010 -451 -389 -573 0.7
C 0.0107 0.2195 0.1732 -0.0022 0.0010 0.0003 1616 -358 1414 1.7
C -0.0093 0.0573 -0.0058 -0.0005 0.0030 -0.0022 542 -1235 1341 3.5
C 0.0487 0.0138 -0.1370 -0.0001 -0.0007 0.0022 455 -288 -1109 1.1
C -0.0528 -0.0756 -0.2164 -0.0016 -0.0068 0.0026 318 3674 -940 14.0
C -0.0945 -0.1924 -0.1406 -0.0004 0.0003 0.0004 -1541 -1729 -267 0.0
C -0.1507 -0.1548 -0.0052 -0.0001 -0.0008 -0.0003 -197 487 -168 0.2
C -0.0474 -0.0732 0.0711 0.0026 -0.0022 -0.0033 -936 1117 1987 5.7
H 0.2704 0.1636 0.1527 0.0019 0.0018 -0.0022 -457 -473 -148 0.7
H 0.2522 0.0282 0.0394 -0.0008 -0.0016 -0.0003 -267 341 2 0.2
H 0.1839 0.0127 0.2001 0.0013 -0.0018 -0.0017 -94 484 -216 0.3
H 0.0797 0.2964 0.2160 -0.0005 0.0024 0.0025 -510 -573 -277 0.9
H -0.0218 0.1537 0.2586 -0.0023 -0.0007 0.0024 141 412 -583 1.0
H -0.0718 0.2697 0.1324 0.0027 0.0006 0.0000 -1218 620 -464 1.5
H -0.1015 0.1109 -0.0204 -0.0018 -0.0013 0.0030 -371 347 -317 0.4
H 0.1422 -0.0459 -0.1264 0.0024 -0.0017 -0.0016 -524 364 276 1.2
H 0.0778 0.1048 -0.1916 0.0011 -0.0001 0.0018 -188 -361 -162 0.2
H -0.0087 -0.0958 -0.3141 -0.0007 0.0016 0.0009 -34 -328 85 0.2
H -0.1390 -0.0048 -0.2388 0.0006 0.0032 0.0020 576 -959 230 1.1
H -0.0099 -0.2577 -0.1267 -0.0027 -0.0001 -0.0003 391 -406 112 0.5
H -0.1701 -0.2502 -0.2009 -0.0027 -0.0002 -0.0030 597 365 601 1.7
H -0.1773 -0.2438 0.0510 0.0013 -0.0007 -0.0006 -128 -77 86 0.1
H -0.2427 -0.0930 -0.0191 -0.0006 0.0027 0.0001 528 -436 128 0.7
H -0.0931 -0.0465 0.1739 -0.0012 -0.0030 0.0024 667 -253 -1388 1.7
H 0.0417 -0.1313 0.0954 0.0031 0.0008 0.0016 18 -103 -275 0.2

Sum of the work: 41.4 kJ/mol. Energy above the relaxed shape: 41.4 kJ/mol

NN1CCN=N1

12
positions, displacements, forces, work
N 0.0079 0.1276 -0.1595 0.0046 0.0077 -0.0004 -1506 -7277 -523 31.4
N -0.0021 0.0767 -0.0239 0.0023 -0.0003 0.0016 382 413 838 -1.0
C 0.0827 -0.0441 0.0108 0.0075 -0.0024 0.0059 -1213 1076 -2617 13.6
C 0.0059 -0.1017 0.1221 0.0054 -0.0122 -0.0055 -1406 3819 1812 32.1
N -0.1433 -0.0504 0.0975 -0.0052 -0.0085 -0.0047 2669 1015 -1211 8.4
N -0.1282 0.0491 0.0205 0.0074 0.0007 0.0034 -1713 -460 -151 6.8
H -0.0739 0.0679 -0.2146 -0.0058 -0.0052 -0.0006 2602 1877 1320 12.8
H -0.0216 0.2162 -0.1658 -0.0051 -0.0028 -0.0051 -1294 4049 418 3.4
H 0.1822 -0.0058 0.0178 0.0037 0.0083 -0.0056 545 -277 563 1.7
H 0.0700 -0.1025 -0.0804 0.0000 0.0110 -0.0029 564 -653 24 3.6
H 0.0251 -0.0459 0.2184 -0.0102 -0.0061 0.0001 229 -883 -753 -1.5
H 0.0034 -0.2022 0.1351 0.0035 -0.0054 -0.0084 138 -2700 280 -6.4

Sum of the work: 104.9 kJ/mol. Energy above the relaxed shape: 109.5 kJ/mol